# Isomers (calculated, gas phase, 298.15 K)

## C7H7FO2 (±0.5 kcal/mol)

{"isomer": "C#CCCOC(=O)/C=C/F", "enthalpy_above_the_lowest_of_these_kcal_per_mol": 41.8}
{"isomer": "CC#CC(=O)CC(=O)CF", "enthalpy_above_the_lowest_of_these_kcal_per_mol": 38.8}
{"isomer": "FC[C@H]1O[C@@H]1c1ccco1", "enthalpy_above_the_lowest_of_these_kcal_per_mol": 37.0}
{"isomer": "CCc1cc(C=O)c(F)o1", "enthalpy_above_the_lowest_of_these_kcal_per_mol": 11.5}
{"isomer": "OCOc1cccc(F)c1", "enthalpy_above_the_lowest_of_these_kcal_per_mol": 0.0}

## C7H9BrO2 (±0.2 kcal/mol)

{"isomer": "C=CO[C@H](/C=C/Br)[C@H]1CO1", "enthalpy_above_the_lowest_of_these_kcal_per_mol": 1.0}
{"isomer": "C=CO[C@H](/C=C/Br)[C@@H]1CO1", "enthalpy_above_the_lowest_of_these_kcal_per_mol": 1.0}
{"isomer": "C=CO[C@H](/C=C\\Br)[C@@H]1CO1", "enthalpy_above_the_lowest_of_these_kcal_per_mol": 0.6}
{"isomer": "C=CO[C@H](/C=C\\Br)[C@H]1CO1", "enthalpy_above_the_lowest_of_these_kcal_per_mol": 0.0}

## C18H24F3NO2 (±1 kcal/mol)

{"isomer": "Cc1ccc([C@H](C)N2CCCC[C@H]3CCO[C@H]32)c(OC(F)(F)F)c1", "enthalpy_above_the_lowest_of_these_kcal_per_mol": 3.3}
{"isomer": "FC(F)(F)Oc1ccnc(CCC[C@]23CCC[C@H]2CCCCO3)c1", "enthalpy_above_the_lowest_of_these_kcal_per_mol": 0.0}

## C6H10O4 (±0.2 kcal/mol)

{"isomer": "O=C(O)[C@H](O)/C=C\\CCO", "enthalpy_above_the_lowest_of_these_kcal_per_mol": 0.5}
{"isomer": "O=C(O)[C@H](O)/C=C/CCO", "enthalpy_above_the_lowest_of_these_kcal_per_mol": 0.0}

## C11H19N7O2 (±0.3 kcal/mol)

{"isomer": "CN(C)[C@H]1[C@H](/C=N\\O)N(C(=O)Nc2ccn[nH]2)C[C@H]1N", "enthalpy_above_the_lowest_of_these_kcal_per_mol": 4.0}
{"isomer": "CN(C)[C@@H]1[C@H](/C=N/O)N(C(=O)Nc2ccn[nH]2)C[C@H]1N", "enthalpy_above_the_lowest_of_these_kcal_per_mol": 2.4}
{"isomer": "CN(C)[C@H]1[C@@H](N)CN(C(=O)Nc2ccn[nH]2)[C@H]1/C=N\\O", "enthalpy_above_the_lowest_of_these_kcal_per_mol": 0.2}
{"isomer": "CN(C)[C@H]1[C@@H](N)CN(C(=O)Nc2ccn[nH]2)[C@H]1/C=N/O", "enthalpy_above_the_lowest_of_these_kcal_per_mol": 0.0}

## C9H10N4O3 (±0.3 kcal/mol)

{"isomer": "CC(=O)c1cc(C=O)cc(N(N)/C=N\\O)n1", "enthalpy_above_the_lowest_of_these_kcal_per_mol": 2.7}
{"isomer": "CC(=O)c1cc(C=O)cc(N(N)/C=N/O)n1", "enthalpy_above_the_lowest_of_these_kcal_per_mol": 0.0}

## C7H11FN2O (±0.5 kcal/mol)

{"isomer": "C=C[C@H](N/C=C\\F)NC(C)=O", "enthalpy_above_the_lowest_of_these_kcal_per_mol": 15.6}
{"isomer": "CO/C(CCF)=N/CCC#N", "enthalpy_above_the_lowest_of_these_kcal_per_mol": 13.3}
{"isomer": "C=C[C@H](N/C=C/CF)C(N)=O", "enthalpy_above_the_lowest_of_these_kcal_per_mol": 11.9}
{"isomer": "C=C[C@H](CF)N/C=C\\C(N)=O", "enthalpy_above_the_lowest_of_these_kcal_per_mol": 4.8}
{"isomer": "CC(=O)C[C@](N)(C#N)CCF", "enthalpy_above_the_lowest_of_these_kcal_per_mol": 0.0}

## C11H10FNO2 (±0.7 kcal/mol)

{"isomer": "O=[N+]([O-])c1ccc(/C=C/C=C/CF)cc1", "enthalpy_above_the_lowest_of_these_kcal_per_mol": 107.5}
{"isomer": "O=[N+]([O-])C1=CCC[C@H]1c1ccc(F)cc1", "enthalpy_above_the_lowest_of_these_kcal_per_mol": 96.6}
{"isomer": "COCc1cc(-c2ccc(F)cc2)on1", "enthalpy_above_the_lowest_of_these_kcal_per_mol": 68.6}
{"isomer": "O=C1N[C@H](c2ccc(F)cc2)[C@H]1[C@@H]1CO1", "enthalpy_above_the_lowest_of_these_kcal_per_mol": 59.5}
{"isomer": "NC(=O)/C=C/C(=O)Cc1ccc(F)cc1", "enthalpy_above_the_lowest_of_these_kcal_per_mol": 26.3}
{"isomer": "CC(=O)O[C@H](F)Cc1ccc(C#N)cc1", "enthalpy_above_the_lowest_of_these_kcal_per_mol": 16.2}
{"isomer": "N#Cc1ccc([C@H](F)CCC(=O)O)cc1", "enthalpy_above_the_lowest_of_these_kcal_per_mol": 12.4}
{"isomer": "C[C@H]1C(=O)NC(=O)[C@@H]1c1ccc(F)cc1", "enthalpy_above_the_lowest_of_these_kcal_per_mol": 0.0}